Conformers, calculated (gas phase, atoms numbered as in the SMILES, hydrogens last, machine-learned potential, ±0.1 kcal/mol)

**O=S(=O)(Nc1ncncn1)c1ncon1**

{"conformer": "1", "shape": "O1-S2-N4-C5 -55°; S2-N4-C5-N6 -1°; O1-S2-C11-N12 159°", "energy_above_the_lowest_kcal_per_mol": 0.00}
{"conformer": "2", "shape": "O1-S2-N4-C5 -178°; S2-N4-C5-N6 2°; O1-S2-C11-N12 -84°", "energy_above_the_lowest_kcal_per_mol": 0.17}
{"conformer": "3", "shape": "O1-S2-N4-C5 -74°; S2-N4-C5-N6 8°; O1-S2-C11-N12 65°; hydrogen bond N4-H···N15 2.17 Å", "energy_above_the_lowest_kcal_per_mol": 5.72}

**C#Cc1ccc2nc(C=O)[nH]c2c1**

{"conformer": "1", "shape": "N7-C8-C9-O10 180°", "energy_above_the_lowest_kcal_per_mol": 0.00}
{"conformer": "2", "shape": "N7-C8-C9-O10 -1°", "energy_above_the_lowest_kcal_per_mol": 6.87}

**CC(=O)Nc1cc(C)cc(Cc2ccccc2)c1**

{"conformer": "1", "shape": "C1-C2-N4-C5 -176°; C2-N4-C5-C6 -6°; C9-C10-C11-C12 -143°; C10-C11-C12-C13 -113°", "energy_above_the_lowest_kcal_per_mol": 0.00}
{"conformer": "2", "shape": "C1-C2-N4-C5 -177°; C2-N4-C5-C6 179°; C9-C10-C11-C12 57°; C10-C11-C12-C13 -118°", "energy_above_the_lowest_kcal_per_mol": 0.24}
{"conformer": "3", "shape": "C1-C2-N4-C5 178°; C2-N4-C5-C6 177°; C9-C10-C11-C12 -81°; C10-C11-C12-C13 99°", "energy_above_the_lowest_kcal_per_mol": 0.26}
{"conformer": "4", "shape": "C1-C2-N4-C5 178°; C2-N4-C5-C6 -174°; C9-C10-C11-C12 72°; C10-C11-C12-C13 69°", "energy_above_the_lowest_kcal_per_mol": 0.29}
{"conformer": "5", "shape": "C1-C2-N4-C5 -178°; C2-N4-C5-C6 -3°; C9-C10-C11-C12 -54°; C10-C11-C12-C13 -61°", "energy_above_the_lowest_kcal_per_mol": 0.42}

**COC[Si@](C)(C[P@](C)CSC)C1CCC1**

{"conformer": "1", "shape": "C1-O2-C3-Si4 -177°; O2-C3-Si4-C5 177°; C3-Si4-C6-P7 67°; Si4-C6-P7-C8 -170°; C6-P7-C9-S10 179°", "energy_above_the_lowest_kcal_per_mol": 0.00}
{"conformer": "2", "shape": "C1-O2-C3-Si4 178°; O2-C3-Si4-C5 -61°; C3-Si4-C6-P7 64°; Si4-C6-P7-C8 -171°; C6-P7-C9-S10 178°", "energy_above_the_lowest_kcal_per_mol": 0.56}
{"conformer": "3", "shape": "C1-O2-C3-Si4 -179°; O2-C3-Si4-C5 -56°; C3-Si4-C6-P7 175°; Si4-C6-P7-C8 -89°; C6-P7-C9-S10 -73°", "energy_above_the_lowest_kcal_per_mol": 0.57}
{"conformer": "4", "shape": "C1-O2-C3-Si4 -180°; O2-C3-Si4-C5 173°; C3-Si4-C6-P7 58°; Si4-C6-P7-C8 -84°; C6-P7-C9-S10 49°", "energy_above_the_lowest_kcal_per_mol": 0.57}
{"conformer": "5", "shape": "C1-O2-C3-Si4 179°; O2-C3-Si4-C5 178°; C3-Si4-C6-P7 55°; Si4-C6-P7-C8 -90°; C6-P7-C9-S10 50°", "energy_above_the_lowest_kcal_per_mol": 0.65}

**CO[C@]1(C#N)CCCC[C@H]2COCCC[C@@H]21**

{"conformer": "1", "shape": "C1-O2-C3-C4 60°", "energy_above_the_lowest_kcal_per_mol": 0.00}
{"conformer": "2", "shape": "C1-O2-C3-C4 61°", "energy_above_the_lowest_kcal_per_mol": 1.53}
{"conformer": "3", "shape": "C1-O2-C3-C4 59°", "energy_above_the_lowest_kcal_per_mol": 1.60}
{"conformer": "4", "shape": "C1-O2-C3-C4 51°", "energy_above_the_lowest_kcal_per_mol": 2.19}
{"conformer": "5", "shape": "C1-O2-C3-C4 -48°", "energy_above_the_lowest_kcal_per_mol": 3.34}